One bond to hydrogen stretched or pressed, calculated positions (Å) and forces (eV/Å, ±0.009). Atoms in the order of the SMILES, hydrogens last

molecule                        bond     relaxed length (Å)  length (Å)  force on H, away from its neighbour (eV/Å)  energy above the relaxed shape (eV)
FC(F)(F)C1=C[C@H]1c1ccccc1      C10–H17  1.081               1.404       -4.757                                      1.039
[C-]#[N+]CCOC                   C6–H13   1.085               0.998       3.851                                       0.155
CC(C)(C)[C@H]1O[C@@H]1C(F)(F)F  C7–H22   1.082               1.191       -2.746                                      0.164

FC(F)(F)C1=C[C@H]1c1ccccc1

atom  x (Å)   y (Å)   z (Å)   Fx (eV/Å)  Fy (eV/Å)  Fz (eV/Å)
F1    2.001   2.280   0.804   0.004      0.000      -0.005
C2    2.711   1.660   -0.144  0.000      0.015      -0.028
F3    3.936   1.450   0.337   -0.005     0.000      0.001
F4    2.818   2.507   -1.174  -0.001     -0.019     0.021
C5    2.065   0.401   -0.557  -0.010     0.003      0.004
C6    2.122   -0.886  -0.667  0.004      -0.024     0.008
C7    0.845   -0.237  -1.151  0.010      -0.011     0.018
C8    -0.422  -0.352  -0.363  -0.045     0.091      0.038
C9    -0.976  -1.601  -0.091  -0.090     -0.422     0.022
C10   -2.161  -1.709  0.630   -1.550     -3.639     0.775
C11   -2.803  -0.564  1.087   -0.246     -0.333     0.125
C12   -2.257  0.687   0.820   0.094      -0.005     -0.055
C13   -1.073  0.792   0.099   0.012      -0.009     -0.003
H14   2.659   -1.804  -0.525  -0.010     0.014      -0.004
H15   0.706   -0.146  -2.225  -0.010     -0.003     -0.004
H16   -0.475  -2.494  -0.445  0.002      0.036      0.003
H17   -2.704  -2.976  0.899   1.842      4.290      -0.914
H18   -3.722  -0.645  1.650   0.017      0.018      -0.008
H19   -2.749  1.580   1.177   -0.021     -0.015     0.011
H20   -0.645  1.765   -0.100  0.002      0.013      -0.003

[C-]#[N+]CCOC

atom  x (Å)   y (Å)   z (Å)   Fx (eV/Å)  Fy (eV/Å)  Fz (eV/Å)
C1    -2.346  0.660   -2.642  0.003      -0.008     0.009
N2    -1.860  0.068   -1.758  0.008      -0.006     0.011
C3    -1.226  -0.607  -0.676  -0.013     0.021      -0.044
C4    -0.036  0.196   -0.188  0.008      -0.044     0.026
O5    0.529   -0.533  0.870   -0.072     0.032      -0.085
C6    1.646   0.131   1.420   -1.207     2.118      -2.708
H7    -1.944  -0.737  0.129   -0.005     -0.002     0.009
H8    -0.902  -1.589  -1.013  0.002      -0.001     0.003
H9    0.684   0.332   -1.003  -0.004     0.000      0.005
H10   -0.364  1.186   0.145   0.000      0.006      0.003
H11   2.432   0.265   0.671   -0.030     0.043      -0.039
H12   1.364   1.111   1.814   -0.015     0.047      -0.053
H13   1.992   -0.437  2.164   1.325      -2.206     2.865

CC(C)(C)[C@H]1O[C@@H]1C(F)(F)F

atom  x (Å)   y (Å)   z (Å)   Fx (eV/Å)  Fy (eV/Å)  Fz (eV/Å)
C1    -0.338  -0.259  -1.915  0.012      -0.004     0.015
C2    -0.282  0.597   -0.651  0.014      0.014      -0.031
C3    -1.679  0.761   -0.064  -0.030     0.008      0.014
C4    0.304   1.973   -0.975  -0.030     -0.014     0.001
C5    0.667   -0.074  0.314   -0.061     -0.023     -0.028
O6    0.700   0.407   1.667   -0.045     -0.099     0.045
C7    0.243   -0.912  1.432   -2.454     -0.281     0.447
C8    1.134   -2.004  1.951   -0.092     -0.061     0.055
F9    1.019   -2.132  3.275   0.009      0.000      -0.004
F10   0.783   -3.174  1.402   0.016      0.022      0.004
F11   2.419   -1.792  1.677   -0.029     0.009      -0.009
H12   -0.742  -1.249  -1.698  0.005      0.008      -0.011
H13   0.654   -0.382  -2.351  -0.015     0.002      0.003
H14   -0.977  0.215   -2.660  -0.003     -0.007     0.003
H15   -1.640  1.265   0.902   0.000      -0.010     -0.012
H16   -2.177  -0.201  0.061   0.005      0.018      -0.010
H17   -2.290  1.362   -0.737  0.006      -0.001     0.000
H18   0.356   2.587   -0.077  0.007      0.007      0.000
H19   -0.319  2.486   -1.708  0.007      -0.005     0.005
H20   1.309   1.881   -1.388  0.008      0.004      -0.003
H21   1.660   -0.261  -0.085  -0.003     -0.005     -0.002
H22   -0.910  -1.114  1.649   2.671      0.417      -0.483